Conformers (computed, isolated molecules, atoms numbered as in the SMILES, hydrogens last, from a machine-learned potential, ±0.1 kcal/mol)

CCCC(=O)NCB(O)O:

conformer: shape | ΔE (kcal/mol)
- 1: C1-C2-C3-C4 -177°; C2-C3-C4-O5 60°; C3-C4-N6-C7 -176°; C4-N6-C7-B8 -64°; N6-C7-B8-O9 -133°; hydrogen bond O10-H···O5 1.78 Å | 0.00
- 2: C1-C2-C3-C4 177°; C2-C3-C4-O5 -55°; C3-C4-N6-C7 -174°; C4-N6-C7-B8 -63°; N6-C7-B8-O9 -135°; hydrogen bond O10-H···O5 1.77 Å | 0.05
- 3: C1-C2-C3-C4 -65°; C2-C3-C4-O5 -51°; C3-C4-N6-C7 -179°; C4-N6-C7-B8 172°; N6-C7-B8-O9 0° | 3.15
- 4: C1-C2-C3-C4 176°; C2-C3-C4-O5 -51°; C3-C4-N6-C7 174°; C4-N6-C7-B8 68°; N6-C7-B8-O9 -49°; hydrogen bond O9-H···O5 1.81 Å | 3.72
- 5: C1-C2-C3-C4 175°; C2-C3-C4-O5 -51°; C3-C4-N6-C7 179°; C4-N6-C7-B8 -180°; N6-C7-B8-O9 -178° | 6.52

OB(O)[C@H]1N[C@H]1[SiH3]:

- 1: H8-O1-B2-O3 -178°; O1-B2-O3-H9 0°; O1-B2-C4-N5 1°; hydrogen bond O1-H···N5 2.25 Å | 0.00
- 2: H8-O1-B2-O3 2°; O1-B2-O3-H9 180°; O1-B2-C4-N5 -25° | 2.10
- 3: H8-O1-B2-O3 -179°; O1-B2-O3-H9 -179°; O1-B2-C4-N5 4°; hydrogen bond O1-H···N5 2.26 Å | 2.43
- 4: H8-O1-B2-O3 3°; O1-B2-O3-H9 0°; O1-B2-C4-N5 -24° | 4.76

OB(O)[C@H]1N[C@@H]1[SiH3]:

- 1: H8-O1-B2-O3 0°; O1-B2-O3-H9 -176°; O1-B2-C4-N5 176°; hydrogen bond O3-H···N5 2.20 Å | 0.00
- 2: H8-O1-B2-O3 1°; O1-B2-O3-H9 -180°; O1-B2-C4-N5 -21° | 2.21
- 3: H8-O1-B2-O3 -178°; O1-B2-O3-H9 -175°; O1-B2-C4-N5 177°; hydrogen bond O3-H···N5 2.20 Å | 2.41
- 4: H8-O1-B2-O3 2°; O1-B2-O3-H9 -1°; O1-B2-C4-N5 -23° | 4.94

C(=N/c1ncnc2cncnc12)/[C@H]1CN[C@H]2SCC[C@@H]2C1:

- 1: C1-N2-C3-N4 103°; N2-C1-C13-C14 154°; C1 on C13 axial; S17 on C16 equatorial; C19 on C20 equatorial | 0.00
- 2: C1-N2-C3-N4 -78°; N2-C1-C13-C14 164°; C1 on C13 axial; S17 on C16 equatorial; C19 on C20 equatorial | 0.05
- 3: C1-N2-C3-N4 -79°; N2-C1-C13-C14 159°; C1 on C13 axial; S17 on C16 equatorial; C19 on C20 equatorial | 0.06
- 4: C1-N2-C3-N4 -98°; N2-C1-C13-C14 17°; C1 on C13 axial; S17 on C16 equatorial; C19 on C20 equatorial; hydrogen bond N15-H···N4 2.26 Å | 0.60

C(=N/c1ncnc2cncnc12)/[C@H]1CN[C@@H]2SCC[C@@H]2C1:

- 1: C1-N2-C3-N4 -107°; N2-C1-C13-C14 117°; C1 on C13 equatorial; S17 on C16 equatorial; C19 on C20 axial | 0.00
- 2: C1-N2-C3-N4 -108°; N2-C1-C13-C14 116°; C1 on C13 equatorial; S17 on C16 equatorial; C19 on C20 axial | 0.41
- 3: C1-N2-C3-N4 106°; N2-C1-C13-C14 125°; C1 on C13 equatorial; S17 on C16 equatorial; C19 on C20 axial | 0.54
- 4: C1-N2-C3-N4 93°; N2-C1-C13-C14 140°; C1 on C13 equatorial; S17 on C16 equatorial; C19 on C20 axial | 0.88

C/N=C(/CSC)OC:

- 1: N2-C3-C4-S5 101°; C3-C4-S5-C6 -66°; N2-C3-O7-C8 173° | 0.00
- 2: N2-C3-C4-S5 -104°; C3-C4-S5-C6 -179°; N2-C3-O7-C8 -167° | 2.47
- 3: N2-C3-C4-S5 7°; C3-C4-S5-C6 -68°; N2-C3-O7-C8 -173° | 3.46